## Calculated vibrations (gas phase, harmonic)

### N#CC[C@@H](C#N)c1ccco1, C8H6N2O

Frequencies (harmonic, cm-1): 48, 64, 96, 116, 170, 202, 311, 353, 367, 446, 495, 563, 607, 659, 756, 791, 838, 841, 890, 899, 953, 970, 1019, 1037, 1071, 1102, 1169, 1222, 1233, 1263, 1303, 1360, 1365, 1428, 1481, 1548, 1644, 2303, 2305, 3057, 3080, 3134, 3264, 3274, 3297
Zero-point energy: 325 kJ/mol
Entropy at 298.15 K (vibrations below 60 cm^-1 counted as 60): 416.1 J/(mol K)
Rotational constants (GHz): 2.243, 0.714, 0.562

### N#CC[C@@H](O)C#N, C4H4N2O

Frequencies (harmonic, cm-1): 76, 122, 181, 251, 360, 372, 395, 465, 577, 720, 793, 901, 964, 1056, 1120, 1242, 1274, 1335, 1376, 1435, 1469, 2293, 2302, 3079, 3106, 3136, 3788
Zero-point energy: 204 kJ/mol
Entropy at 298.15 K (vibrations below 60 cm^-1 counted as 60): 350.2 J/(mol K)
Rotational constants (GHz): 3.777, 2.139, 1.745

### N#CCC[C@@H](C#N)C(F)F, C6H6F2N2

Frequencies (harmonic, cm-1): 39, 76, 80, 128, 168, 191, 239, 316, 356, 370, 456, 538, 573, 588, 719, 781, 854, 936, 968, 1037, 1081, 1112, 1137, 1180, 1220, 1252, 1320, 1346, 1377, 1391, 1410, 1427, 1484, 1501, 2298, 2298, 3061, 3068, 3082, 3117, 3120, 3140
Zero-point energy: 304 kJ/mol
Entropy at 298.15 K (vibrations below 60 cm^-1 counted as 60): 418.0 J/(mol K)
Rotational constants (GHz): 1.767, 0.908, 0.721

### N#CCC[C@@H](C#N)CCl, C6H7ClN2

Frequencies (harmonic, cm-1): 37, 76, 103, 132, 167, 229, 262, 289, 369, 410, 503, 544, 598, 774, 793, 828, 911, 928, 1028, 1059, 1084, 1122, 1185, 1220, 1272, 1300, 1348, 1360, 1383, 1395, 1485, 1494, 1497, 2290, 2299, 3057, 3067, 3068, 3095, 3116, 3128, 3161
Zero-point energy: 320 kJ/mol
Entropy at 298.15 K (vibrations below 60 cm^-1 counted as 60): 411.4 J/(mol K)
Rotational constants (GHz): 1.531, 0.937, 0.671

### N#CCC[SiH3], C3H7NSi

Frequencies (harmonic, cm-1): 76, 137, 138, 228, 364, 493, 520, 617, 754, 768, 938, 946, 947, 963, 970, 1040, 1180, 1218, 1323, 1359, 1464, 1486, 2250, 2252, 2268, 2296, 3048, 3060, 3091, 3110
Zero-point energy: 235 kJ/mol
Entropy at 298.15 K (vibrations below 60 cm^-1 counted as 60): 340.3 J/(mol K)
Rotational constants (GHz): 21.043, 1.456, 1.407

### N#CCCc1ccc(C(F)(F)F)cc1, C10H8F3N

Frequencies (harmonic, cm-1): 2, 33, 51, 82, 138, 172, 200, 264, 332, 333, 372, 409, 417, 425, 509, 563, 585, 597, 623, 646, 747, 756, 811, 827, 853, 859, 947, 976, 992, 998, 1038, 1043, 1092, 1130, 1180, 1189, 1208, 1209, 1235, 1249, 1335, 1346, 1359, 1364, 1378, 1452, 1479, 1498, 1562, 1631, 1671, 2298, 3061, 3065, 3110, 3118, 3176, 3190, 3211, 3215
Zero-point energy: 422 kJ/mol
Entropy at 298.15 K (vibrations below 60 cm^-1 counted as 60): 466.3 J/(mol K)
Rotational constants (GHz): 1.560, 0.334, 0.307